Distorted molecules, calculated forces (eV/Å, ±0.009) and positions (Å). Atoms in the order of the SMILES, hydrogens last

## O=S(=O)(O)CBr

Energy above the relaxed shape: 4.30 eV

atom Fx Fy Fz x y z
O1 2.79 0.11 1.22 1.36 -1.06 0.66
S2 -11.30 -4.86 0.43 0.16 -0.71 0.08
O3 3.76 2.99 2.85 -1.18 -1.61 0.19
O4 7.55 2.66 -5.52 0.00 -1.03 -1.39
C5 9.29 -2.20 5.54 -0.59 0.90 0.44
Br6 -0.72 0.24 0.07 1.02 2.08 -0.02
H7 -4.31 -1.03 1.02 1.11 -0.73 -1.83
H8 -5.25 1.27 -3.68 -1.22 1.06 -0.25
H9 -1.82 0.82 -1.92 -0.44 0.82 1.59

## C=CC/C=C/[C@@H](OC=C)S(C)(=O)=O

Energy above the relaxed shape: 10.62 eV

atom Fx Fy Fz x y z
C1 -4.82 5.22 -0.18 1.91 0.82 -2.71
C2 1.58 -6.82 5.16 0.94 1.94 -2.89
C3 -2.55 -10.45 -9.52 -0.27 2.05 -1.88
C4 2.84 1.54 -9.50 -0.77 0.82 -1.05
C5 -0.48 2.72 14.11 -0.71 1.12 0.12
C6 -3.25 -1.52 0.14 -0.96 0.10 1.24
O7 0.02 -4.16 -1.11 -0.97 -1.11 0.56
C8 0.62 18.67 7.02 -1.64 -2.29 1.08
C9 3.81 -11.65 -11.94 -1.84 -3.40 0.86
S10 4.72 7.19 -9.29 0.26 -0.02 2.55
C11 -1.56 8.81 9.07 1.75 -0.45 1.46
O12 -2.01 -6.04 6.06 0.12 -1.11 3.31
O13 -0.78 -0.94 1.60 0.55 1.37 2.85
H14 0.80 -1.40 0.13 2.73 1.06 -3.36
H15 1.25 0.33 -1.04 1.63 0.15 -1.86
H16 0.25 1.96 -1.86 1.03 2.58 -3.67
H17 2.11 1.01 1.72 -1.22 1.96 -2.73
H18 -0.71 8.68 4.26 -0.32 2.91 -1.56
H19 -0.11 0.14 0.44 -0.88 -0.12 -1.57
H20 0.32 -1.99 -2.78 -0.62 2.15 0.79
H21 1.56 0.59 -0.22 -2.02 0.18 1.70
H22 0.80 0.03 -0.49 -2.23 -1.94 1.98
H23 -1.52 0.33 3.72 -1.24 -3.70 -0.47
H24 -3.24 -4.04 2.40 -2.38 -4.11 1.20
H25 -0.15 -0.73 0.96 2.55 -0.39 2.19
H26 0.29 3.20 -3.09 2.09 0.39 1.05
H27 0.19 -10.68 -5.79 1.81 -1.24 1.07